Conformers of C=Cc1cnc(CN)cn1, computed (gas phase, atoms numbered as in the SMILES, hydrogens last, machine-learned potential, ±0.4 kJ/mol):

conformer: shape | ΔE (kJ/mol)
1: C1-C2-C3-C4 180°; N5-C6-C7-N8 1°; C6-C7-N8-H17 56° | 0.0
2: C1-C2-C3-C4 180°; N5-C6-C7-N8 -105°; C6-C7-N8-H17 -178° | 1.1
3: C1-C2-C3-C4 12°; N5-C6-C7-N8 -1°; C6-C7-N8-H17 57° | 4.2
4: C1-C2-C3-C4 12°; N5-C6-C7-N8 104°; C6-C7-N8-H17 -65° | 5.2
5: C1-C2-C3-C4 180°; N5-C6-C7-N8 87°; C6-C7-N8-H17 66° | 7.7